Conformers, computed (isolated molecules, atoms numbered as in the SMILES, hydrogens last, from a machine-learned potential, ±0.4 kJ/mol)

C#CC[C@@H]1CC[C@@H]1c1ccccc1

conformer,shape,ΔE (kJ/mol)
1,C2-C3-C4-C5 -71°; C6-C7-C8-C9 13°,0.00
2,C2-C3-C4-C5 180°; C6-C7-C8-C9 164°,0.85
3,C2-C3-C4-C5 -69°; C6-C7-C8-C9 -20°,1.84
4,C2-C3-C4-C5 44°; C6-C7-C8-C9 -169°,5.05
5,C2-C3-C4-C5 40°; C6-C7-C8-C9 173°,9.10

C#CC[C@@H]1CC[C@H]1c1ccccc1

conformer,shape,ΔE (kJ/mol)
1,C2-C3-C4-C5 53°; C6-C7-C8-C9 -133°,0.00
2,C2-C3-C4-C5 -68°; C6-C7-C8-C9 52°,1.92
3,C2-C3-C4-C5 172°; C6-C7-C8-C9 52°,2.96
4,C2-C3-C4-C5 56°; C6-C7-C8-C9 146°,3.58
5,C2-C3-C4-C5 -68°; C6-C7-C8-C9 128°,4.42

C=C(C)[C@@H]1CC[C@@H]1Br

conformer,shape,ΔE (kJ/mol)
1,C1-C2-C4-C5 -9°,0.00
2,C1-C2-C4-C5 10°,3.26
3,C1-C2-C4-C5 -160°,8.83